# Reaction enthalpies from bond strengths (calculated, gas phase, 298.15 K, bond dissociation enthalpies in kcal/mol, machine-learned potential, ±0.5 kcal/mol)

NCNCC1CC1 + [H][H] (hydrogen) → CN (methylamine) + NCC1CC1 (aminomethylcyclopropane): ΔH -10.1 kcal/mol
  broken: C-N in NCNCC1CC1 78.2, H-H in [H][H] (hydrogen) 104.1
  formed: C-H in CN (methylamine) 92.7, N-H in NCC1CC1 (aminomethylcyclopropane) 99.7

C#CC(CCc1ccccc1)=NC + BrBr (bromine) → C#CBr (bromoacetylene) + CN=C(Br)CCc1ccccc1: ΔH 0.3 kcal/mol
  broken: C-C in C#CC(CCc1ccccc1)=NC 122.8, Br-Br in BrBr (bromine) 46.0
  formed: C-Br in C#CBr (bromoacetylene) 95.3, C-Br in CN=C(Br)CCc1ccccc1 73.2